## Calculated reaction thermochemistry (isolated molecules, 298.15 K, from a machine-learned potential, ±0.6 kcal/mol)

reaction: heat of reaction (kcal/mol); ΔG (kcal/mol)
NCN1CC(N)CC1=O + chlorine (ClCl) → NCN1CC(N)C(Cl)C1=O + hydrogen chloride (Cl): -28.0; -27.4
NCN1CC(N)CC1=O + chlorine (ClCl) → NCN1C(=O)CC(N)C1Cl + hydrogen chloride (Cl): -35.0; -33.9
C#CCC=CF + water (O) → C#CCCC(O)F: -20.9; -9.2
C#CCC=CF + hydrogen ([H][H]) → C=CCC=CF: -41.0; -32.5
C#CCC=CF + bromine (BrBr) → C#CCC(Br)C(F)Br: -27.2; -15.7
C#CCC=CF + hydrogen ([H][H]) → C#CCCCF: -30.7; -22.0
CCc1ccc(N)[nH]1 + nitric acid (O[N+](=O)[O-]) → CCc1[nH]c(N)cc1[N+](=O)[O-] + water (O): -33.4; -31.4
CCc1ccc(N)[nH]1 + chlorine (ClCl) → Nc1ccc(CCCl)[nH]1 + hydrogen chloride (Cl): -29.6; -28.7
CCc1ccc(N)[nH]1 + chlorine (ClCl) → CCc1[nH]c(N)cc1Cl + hydrogen chloride (Cl): -28.6; -28.1
CCc1ccc(N)[nH]1 + chlorine (ClCl) → CC(Cl)c1ccc(N)[nH]1 + hydrogen chloride (Cl): -31.4; -30.3
Cc1cc(N(C)C)on1 + chlorine (ClCl) → Cc1cc(N(C)CCl)on1 + hydrogen chloride (Cl): -31.7; -30.9
Cc1cc(N(C)C)on1 + nitric acid (O[N+](=O)[O-]) → Cc1noc(N(C)C)c1[N+](=O)[O-] + water (O): -26.5; -24.8
Cc1cc(N(C)C)on1 + chlorine (ClCl) → Cc1noc(N(C)C)c1Cl + hydrogen chloride (Cl): -24.2; -23.6
Cc1cc(N(C)C)on1 + chlorine (ClCl) → CN(C)c1cc(CCl)no1 + hydrogen chloride (Cl): -25.7; -25.2
c1cn(C2CC2)nn1 + chlorine (ClCl) → Clc1cnnn1C1CC1 + hydrogen chloride (Cl): -25.2; -24.7
c1cn(C2CC2)nn1 + nitric acid (O[N+](=O)[O-]) → O=[N+]([O-])c1cn(C2CC2)nn1 + water (O): -24.9; -23.6
c1cn(C2CC2)nn1 + hydrogen ([H][H]) → CCCn1ccnn1: -38.3; -30.6
c1cn(C2CC2)nn1 + chlorine (ClCl) → Clc1cn(C2CC2)nn1 + hydrogen chloride (Cl): -26.2; -25.7
CSC1CCC1P(C)C + hydrogen ([H][H]) → CCC(CP(C)C)SC: -32.2; -24.8
CSC1CCC1P(C)C + hydrogen ([H][H]) → CSC(C)C(C)P(C)C: -32.3; -24.3
CSC1CCC1P(C)C + chlorine (ClCl) → CSC1CCC1(Cl)P(C)C + hydrogen chloride (Cl): -31.8; -29.8
CSC1CCC1P(C)C + hydrogen peroxide (OO) → CP(C)C1CCC1S(C)=O + water (O): -53.2; -51.1
CSN1CCC(N)CC1 + chlorine (ClCl) → CSN1CCC(N)(Cl)CC1 + hydrogen chloride (Cl): -39.7; -38.5
CSN1CCC(N)CC1 + chlorine (ClCl) → CSN1CCC(N)C(Cl)C1 + hydrogen chloride (Cl): -34.3; -33.4
CC#CC(O)Cl + chlorine (ClCl) → CC#CC(O)(Cl)Cl + hydrogen chloride (Cl): -25.7; -25.0
CC#CC(O)Cl + hydrogen ([H][H]) → CC=CC(O)Cl: -42.8; -32.9
CC#CC(O)Cl → CC#CC(=O)Cl + hydrogen ([H][H]): 11.4; 2.7
CC#CC(O)Cl + water (O) → CC#CC(O)O + hydrogen chloride (Cl): -0.3; 0.4
O=Cc1ccc(Cl)s1 + hydrogen ([H][H]) → OCc1ccc(Cl)s1: -13.5; -5.4
O=Cc1ccc(Cl)s1 + methane (C) → formaldehyde (C=O) + Cc1ccc(Cl)s1: 12.7; 10.9
O=Cc1ccc(Cl)s1 + hydrogen cyanide (C#N) → N#CC(O)c1ccc(Cl)s1: -5.8; 4.8
O=Cc1ccc(Cl)s1 + chlorine (ClCl) → O=Cc1cc(Cl)c(Cl)s1 + hydrogen chloride (Cl): -26.2; -25.8
C=CC(N)C(=O)NCO + chlorine (ClCl) → C=CC(N)(Cl)C(=O)NCO + hydrogen chloride (Cl): -30.2; -29.3
C=CC(N)C(=O)NCO + hydrogen chloride (Cl) → NC(CCCl)C(=O)NCO: -15.2; -4.5
C=CC(N)C(=O)NCO + water (O) → CC(O)C(N)C(=O)NCO: -15.1; -3.4
C=CC(N)C(=O)NCO + hydrogen bromide (Br) → NC(CCBr)C(=O)NCO: -17.2; -6.3
CBC(F)F + chlorine (ClCl) → CBC(F)(F)Cl + hydrogen chloride (Cl): -35.0; -34.0
CBC(F)F + chlorine (ClCl) → FC(F)BCCl + hydrogen chloride (Cl): -23.8; -23.3